Calculated conformers (isolated molecules, atoms numbered as in the SMILES, hydrogens last, from a machine-learned potential, ±0.4 kJ/mol)

**C[C@H](CCS(C)(=O)=O)c1ccccc1**

conformer: shape | ΔE (kJ/mol)
1: C1-C2-C3-C4 179°; C2-C3-C4-S5 -73°; C3-C4-S5-C6 -172°; C1-C2-C9-C10 58° | 0.0
2: C1-C2-C3-C4 179°; C2-C3-C4-S5 -177°; C3-C4-S5-C6 -178°; C1-C2-C9-C10 -115° | 1.6
3: C1-C2-C3-C4 179°; C2-C3-C4-S5 -71°; C3-C4-S5-C6 -62°; C1-C2-C9-C10 -128° | 3.6
4: C1-C2-C3-C4 179°; C2-C3-C4-S5 177°; C3-C4-S5-C6 68°; C1-C2-C9-C10 -116° | 3.9
5: C1-C2-C3-C4 -179°; C2-C3-C4-S5 -70°; C3-C4-S5-C6 93°; C1-C2-C9-C10 -96° | 6.3

**C[C@H](CCS)C(N)=O**

1: C1-C2-C3-C4 -177°; C2-C3-C4-S5 -57°; C3-C4-S5-H17 -58°; C1-C2-C6-N7 -130°; C2-C6-N7-H18 -173° | 0.0
2: C1-C2-C3-C4 -178°; C2-C3-C4-S5 -59°; C3-C4-S5-H17 -177°; C1-C2-C6-N7 -136°; C2-C6-N7-H18 -16° | 1.8
3: C1-C2-C3-C4 -177°; C2-C3-C4-S5 -62°; C3-C4-S5-H17 81°; C1-C2-C6-N7 -107°; C2-C6-N7-H18 171° | 4.2

**C[C@H](CCS)N[N+](=O)[O-]**

1: C1-C2-C3-C4 -46°; C2-C3-C4-S5 -60°; C3-C4-S5-H18 -57°; C1-C2-N6-N7 -172°; C2-N6-N7-O8 29° | 0.0
2: C1-C2-C3-C4 178°; C2-C3-C4-S5 -62°; C3-C4-S5-H18 77°; C1-C2-N6-N7 -68°; C2-N6-N7-O8 152° | 1.2
3: C1-C2-C3-C4 171°; C2-C3-C4-S5 -66°; C3-C4-S5-H18 -68°; C1-C2-N6-N7 -67°; C2-N6-N7-O8 154° | 3.0
4: C1-C2-C3-C4 177°; C2-C3-C4-S5 180°; C3-C4-S5-H18 62°; C1-C2-N6-N7 -157°; C2-N6-N7-O8 -155° | 6.7
5: C1-C2-C3-C4 61°; C2-C3-C4-S5 173°; C3-C4-S5-H18 65°; C1-C2-N6-N7 -64°; C2-N6-N7-O8 154° | 7.3

**C[C@H](CCS)[N+](=O)[O-]**

1: C1-C2-C3-C4 -175°; C2-C3-C4-S5 -61°; C3-C4-S5-H17 79°; C1-C2-N6-O7 -128° | 0.0
2: C1-C2-C3-C4 -179°; C2-C3-C4-S5 -177°; C3-C4-S5-H17 -67°; C1-C2-N6-O7 -116° | 4.7
3: C1-C2-C3-C4 59°; C2-C3-C4-S5 56°; C3-C4-S5-H17 59°; C1-C2-N6-O7 -149° | 6.9
4: C1-C2-C3-C4 179°; C2-C3-C4-S5 -69°; C3-C4-S5-H17 165°; C1-C2-N6-O7 75° | 7.4
5: C1-C2-C3-C4 -179°; C2-C3-C4-S5 -177°; C3-C4-S5-H17 -178°; C1-C2-N6-O7 59° | 8.0

**C[C@H](CC[N+](=O)[O-])C(C)(C)C**

1: C1-C2-C3-C4 62°; C2-C3-C4-N5 57°; C3-C4-N5-O6 -115°; C1-C2-C8-C9 -56° | 0.0
2: C1-C2-C3-C4 61°; C2-C3-C4-N5 174°; C3-C4-N5-O6 -92°; C1-C2-C8-C9 -176° | 3.6
3: C1-C2-C3-C4 55°; C2-C3-C4-N5 -82°; C3-C4-N5-O6 140°; C1-C2-C8-C9 175° | 4.5
4: C1-C2-C3-C4 94°; C2-C3-C4-N5 -62°; C3-C4-N5-O6 -73°; C1-C2-C8-C9 70° | 5.2
5: C1-C2-C3-C4 134°; C2-C3-C4-N5 -179°; C3-C4-N5-O6 -86°; C1-C2-C8-C9 -64° | 7.9

**C[C@H](CC[N+](=O)[O-])OS(=O)(=O)O**

1: C1-C2-C3-C4 -179°; C2-C3-C4-N5 79°; C3-C4-N5-O6 58°; C1-C2-O8-S9 -101°; C2-O8-S9-O10 175°; hydrogen bond O12-H···O7 1.87 Å | 0.0
2: C1-C2-C3-C4 -59°; C2-C3-C4-N5 -66°; C3-C4-N5-O6 127°; C1-C2-O8-S9 -148°; C2-O8-S9-O10 103°; hydrogen bond O12-H···O7 1.88 Å | 7.4
3: C1-C2-C3-C4 -58°; C2-C3-C4-N5 77°; C3-C4-N5-O6 41°; C1-C2-O8-S9 -141°; C2-O8-S9-O10 -40° | 14.1
4: C1-C2-C3-C4 179°; C2-C3-C4-N5 -176°; C3-C4-N5-O6 83°; C1-C2-O8-S9 -121°; C2-O8-S9-O10 -42° | 15.4